**Enthalpies of isomers, computed (isolated molecules, 298.15 K)**

C4H2BrF3N2 (±0.5 kcal/mol):

{"isomer": "FC(F)(F)c1nc(Br)c[nH]1", "enthalpy_above_the_lowest_of_these_kcal_per_mol": 2.2}
{"isomer": "FC(F)(F)c1cc(Br)[nH]n1", "enthalpy_above_the_lowest_of_these_kcal_per_mol": 13.1}
{"isomer": "FC(F)(F)c1c[nH]c(Br)n1", "enthalpy_above_the_lowest_of_these_kcal_per_mol": 0.0}
{"isomer": "FC(F)(F)c1cc(Br)n[nH]1", "enthalpy_above_the_lowest_of_these_kcal_per_mol": 13.6}

C4H10O2SSi (±0.18 kcal/mol):

{"isomer": "C[S@@](=O)[C@H](C=O)C[SiH3]", "enthalpy_above_the_lowest_of_these_kcal_per_mol": 0.2}
{"isomer": "C[S@@](=O)[C@@H](C=O)C[SiH3]", "enthalpy_above_the_lowest_of_these_kcal_per_mol": 0.0}

C5H3N3O3 (±0.5 kcal/mol):

{"isomer": "COC(=O)c1nonc1C#N", "enthalpy_above_the_lowest_of_these_kcal_per_mol": 79.1}
{"isomer": "O=Cc1nccc([N+](=O)[O-])n1", "enthalpy_above_the_lowest_of_these_kcal_per_mol": 91.8}
{"isomer": "C#COC(=O)c1nnc(O)[nH]1", "enthalpy_above_the_lowest_of_these_kcal_per_mol": 74.3}
{"isomer": "N#CN1C(=O)CC(=O)NC1=O", "enthalpy_above_the_lowest_of_these_kcal_per_mol": 0.0}

C11H14O2 (±0.2 kcal/mol):

{"isomer": "C=CC/C=C/C=C\\C=C/CC(=O)O", "enthalpy_above_the_lowest_of_these_kcal_per_mol": 2.5}
{"isomer": "C=CC/C=C/C=C/C=C\\CC(=O)O", "enthalpy_above_the_lowest_of_these_kcal_per_mol": 1.1}
{"isomer": "C=CC/C=C/C=C/C=C/CC(=O)O", "enthalpy_above_the_lowest_of_these_kcal_per_mol": 0.0}
{"isomer": "C=CC/C=C/C=C\\C=C\\CC(=O)O", "enthalpy_above_the_lowest_of_these_kcal_per_mol": 1.5}

C16H31N3O2 (±0.3 kcal/mol):

{"isomer": "CCO[C@@H](N[C@@H]1CCCN1)[C@H]1C[C@](CC)(C(C)=O)CCN1", "enthalpy_above_the_lowest_of_these_kcal_per_mol": 1.9}
{"isomer": "CCO[C@@H](N[C@@H]1CCCN1)[C@H]1C[C@@](CC)(C(C)=O)CCN1", "enthalpy_above_the_lowest_of_these_kcal_per_mol": 4.3}
{"isomer": "CCO[C@@H](N[C@@H]1CCCN1)[C@@H]1C[C@@](CC)(C(C)=O)CCN1", "enthalpy_above_the_lowest_of_these_kcal_per_mol": 0.0}
{"isomer": "CCO[C@@H](N[C@H]1CCCN1)[C@@H]1C[C@@](CC)(C(C)=O)CCN1", "enthalpy_above_the_lowest_of_these_kcal_per_mol": 2.5}

C17H25N3O2 (±0.9 kcal/mol):

{"isomer": "C[C@@H](CO)[C@H]1N[C@@H]2CCN(C[C@@H](C(N)=O)c3ccccc3)[C@H]12", "enthalpy_above_the_lowest_of_these_kcal_per_mol": 5.3}
{"isomer": "O=C(C[C@@]1(CCO)CNc2cnccc2C1)[C@@H]1CCCNC1", "enthalpy_above_the_lowest_of_these_kcal_per_mol": 0.4}
{"isomer": "CCc1ccc(NC(=O)[C@@]23CCCC[C@@H]2CCCCO3)nn1", "enthalpy_above_the_lowest_of_these_kcal_per_mol": 0.0}

C7H9NO3 (±0.2 kcal/mol):

{"isomer": "CC(=O)C[C@@H]1NC(=O)[C@@H]1C=O", "enthalpy_above_the_lowest_of_these_kcal_per_mol": 0.8}
{"isomer": "CC(=O)C[C@@H]1NC(=O)[C@H]1C=O", "enthalpy_above_the_lowest_of_these_kcal_per_mol": 0.0}

C6H8F3NO3 (±0.6 kcal/mol):

{"isomer": "CC(=O)OCC(=O)NCC(F)(F)F", "enthalpy_above_the_lowest_of_these_kcal_per_mol": 4.7}
{"isomer": "CC(=O)OCN(C=O)CC(F)(F)F", "enthalpy_above_the_lowest_of_these_kcal_per_mol": 11.9}
{"isomer": "O=C(O)N1CCC[C@@H]1OC(F)(F)F", "enthalpy_above_the_lowest_of_these_kcal_per_mol": 0.0}